**Effects of one substituent (calculated, isolated molecules, 298.15 K, ±3 kJ/mol)**

Bond dissociation enthalpy

{"substituent": "aminomethyl", "molecule": "COC(=O)c1ccc2nc(CN)[nH]c2c1", "product": "COC(=O)c1c[c]c2nc(CN)[nH]c2c1 + [H]", "bond_dissociation_enthalpy_kj_per_mol": 480}
{"substituent": "tert-butyl", "molecule": "COC(=O)c1ccc2nc(C(C)(C)C)[nH]c2c1", "product": "COC(=O)c1c[c]c2nc(C(C)(C)C)[nH]c2c1 + [H]", "bond_dissociation_enthalpy_kj_per_mol": 480}
{"substituent": "hydroxymethyl", "molecule": "COC(=O)c1ccc2nc(CO)[nH]c2c1", "product": "COC(=O)c1c[c]c2nc(CO)[nH]c2c1 + [H]", "bond_dissociation_enthalpy_kj_per_mol": 480}
{"substituent": "dimethylamino", "molecule": "COC(=O)c1ccc2nc(N(C)C)[nH]c2c1", "product": "COC(=O)c1c[c]c2nc(N(C)C)[nH]c2c1 + [H]", "bond_dissociation_enthalpy_kj_per_mol": 480}
{"substituent": "isopropyl", "molecule": "COC(=O)c1ccc2nc(C(C)C)[nH]c2c1", "product": "COC(=O)c1c[c]c2nc(C(C)C)[nH]c2c1 + [H]", "bond_dissociation_enthalpy_kj_per_mol": 480}
{"substituent": "ethyl", "molecule": "CCc1nc2ccc(C(=O)OC)cc2[nH]1", "product": "CCc1nc2[c]cc(C(=O)OC)cc2[nH]1 + [H]", "bond_dissociation_enthalpy_kj_per_mol": 480}
{"substituent": "cyclopropyl", "molecule": "COC(=O)c1ccc2nc(C3CC3)[nH]c2c1", "product": "COC(=O)c1c[c]c2nc(C3CC3)[nH]c2c1 + [H]", "bond_dissociation_enthalpy_kj_per_mol": 480}
{"substituent": "methyl", "molecule": "COC(=O)c1ccc2nc(C)[nH]c2c1", "product": "COC(=O)c1c[c]c2nc(C)[nH]c2c1 + [H]", "bond_dissociation_enthalpy_kj_per_mol": 480}
{"substituent": "acetamido", "molecule": "COC(=O)c1ccc2nc(NC(C)=O)[nH]c2c1", "product": "COC(=O)c1c[c]c2nc(NC(C)=O)[nH]c2c1 + [H]", "bond_dissociation_enthalpy_kj_per_mol": 480}
{"substituent": "amino", "molecule": "COC(=O)c1ccc2nc(N)[nH]c2c1", "product": "COC(=O)c1c[c]c2nc(N)[nH]c2c1 + [H]", "bond_dissociation_enthalpy_kj_per_mol": 480}
{"substituent": "methoxy", "molecule": "COC(=O)c1ccc2nc(OC)[nH]c2c1", "product": "COC(=O)c1c[c]c2nc(OC)[nH]c2c1 + [H]", "bond_dissociation_enthalpy_kj_per_mol": 480}
{"substituent": "methylthio", "molecule": "COC(=O)c1ccc2nc(SC)[nH]c2c1", "product": "COC(=O)c1c[c]c2nc(SC)[nH]c2c1 + [H]", "bond_dissociation_enthalpy_kj_per_mol": 480}
{"substituent": "H", "molecule": "COC(=O)c1ccc2nc[nH]c2c1", "product": "COC(=O)c1c[c]c2nc[nH]c2c1 + [H]", "bond_dissociation_enthalpy_kj_per_mol": 480}
{"substituent": "hydroxy", "molecule": "COC(=O)c1ccc2nc(O)[nH]c2c1", "product": "COC(=O)c1c[c]c2nc(O)[nH]c2c1 + [H]", "bond_dissociation_enthalpy_kj_per_mol": 480}
{"substituent": "vinyl", "molecule": "C=Cc1nc2ccc(C(=O)OC)cc2[nH]1", "product": "C=Cc1nc2[c]cc(C(=O)OC)cc2[nH]1 + [H]", "bond_dissociation_enthalpy_kj_per_mol": 481}
{"substituent": "carbamoyl", "molecule": "COC(=O)c1ccc2nc(C(N)=O)[nH]c2c1", "product": "COC(=O)c1c[c]c2nc(C(N)=O)[nH]c2c1 + [H]", "bond_dissociation_enthalpy_kj_per_mol": 481}
{"substituent": "acetoxy", "molecule": "COC(=O)c1ccc2nc(OC(C)=O)[nH]c2c1", "product": "COC(=O)c1c[c]c2nc(OC(C)=O)[nH]c2c1 + [H]", "bond_dissociation_enthalpy_kj_per_mol": 481}
{"substituent": "mercapto", "molecule": "COC(=O)c1ccc2nc(S)[nH]c2c1", "product": "COC(=O)c1c[c]c2nc(S)[nH]c2c1 + [H]", "bond_dissociation_enthalpy_kj_per_mol": 481}
{"substituent": "acetyl", "molecule": "COC(=O)c1ccc2nc(C(C)=O)[nH]c2c1", "product": "COC(=O)c1c[c]c2nc(C(C)=O)[nH]c2c1 + [H]", "bond_dissociation_enthalpy_kj_per_mol": 481}
{"substituent": "ethynyl", "molecule": "C#Cc1nc2ccc(C(=O)OC)cc2[nH]1", "product": "C#Cc1nc2[c]cc(C(=O)OC)cc2[nH]1 + [H]", "bond_dissociation_enthalpy_kj_per_mol": 481}
{"substituent": "methoxycarbonyl", "molecule": "COC(=O)c1ccc2nc(C(=O)OC)[nH]c2c1", "product": "COC(=O)c1c[c]c2nc(C(=O)OC)[nH]c2c1 + [H]", "bond_dissociation_enthalpy_kj_per_mol": 481}
{"substituent": "formyl", "molecule": "COC(=O)c1ccc2nc(C=O)[nH]c2c1", "product": "COC(=O)c1c[c]c2nc(C=O)[nH]c2c1 + [H]", "bond_dissociation_enthalpy_kj_per_mol": 482}
{"substituent": "fluoro", "molecule": "COC(=O)c1ccc2nc(F)[nH]c2c1", "product": "COC(=O)c1c[c]c2nc(F)[nH]c2c1 + [H]", "bond_dissociation_enthalpy_kj_per_mol": 482}
{"substituent": "bromo", "molecule": "COC(=O)c1ccc2nc(Br)[nH]c2c1", "product": "COC(=O)c1c[c]c2nc(Br)[nH]c2c1 + [H]", "bond_dissociation_enthalpy_kj_per_mol": 482}
{"substituent": "chloro", "molecule": "COC(=O)c1ccc2nc(Cl)[nH]c2c1", "product": "COC(=O)c1c[c]c2nc(Cl)[nH]c2c1 + [H]", "bond_dissociation_enthalpy_kj_per_mol": 482}
{"substituent": "carboxy", "molecule": "COC(=O)c1ccc2nc(C(=O)O)[nH]c2c1", "product": "COC(=O)c1c[c]c2nc(C(=O)O)[nH]c2c1 + [H]", "bond_dissociation_enthalpy_kj_per_mol": 482}
{"substituent": "methylsulfonyl", "molecule": "COC(=O)c1ccc2nc(S(C)(=O)=O)[nH]c2c1", "product": "COC(=O)c1c[c]c2nc(S(C)(=O)=O)[nH]c2c1 + [H]", "bond_dissociation_enthalpy_kj_per_mol": 482}
{"substituent": "trifluoromethyl", "molecule": "COC(=O)c1ccc2nc(C(F)(F)F)[nH]c2c1", "product": "COC(=O)c1c[c]c2nc(C(F)(F)F)[nH]c2c1 + [H]", "bond_dissociation_enthalpy_kj_per_mol": 482}
{"substituent": "cyano", "molecule": "COC(=O)c1ccc2nc(C#N)[nH]c2c1", "product": "COC(=O)c1c[c]c2nc(C#N)[nH]c2c1 + [H]", "bond_dissociation_enthalpy_kj_per_mol": 483}
{"substituent": "nitro", "molecule": "COC(=O)c1ccc2nc([N+](=O)[O-])[nH]c2c1", "product": "COC(=O)c1c[c]c2nc([N+](=O)[O-])[nH]c2c1 + [H]", "bond_dissociation_enthalpy_kj_per_mol": 483}

Deprotonation enthalpy

{"substituent": "nitro", "molecule": "COC(=O)c1cccc(S(=O)(=O)NC[N+](=O)[O-])c1", "product": "COC(=O)c1cccc(S(=O)(=O)N[CH-][N+](=O)[O-])c1", "deprotonation_enthalpy_kj_per_mol": 1407}
{"substituent": "formyl", "molecule": "COC(=O)c1cccc(S(=O)(=O)NCC=O)c1", "product": "COC(=O)c1cccc(S(=O)(=O)N[CH-]C=O)c1", "deprotonation_enthalpy_kj_per_mol": 1413}
{"substituent": "acetyl", "molecule": "COC(=O)c1cccc(S(=O)(=O)NCC(C)=O)c1", "product": "COC(=O)c1cccc(S(=O)(=O)N[CH-]C(C)=O)c1", "deprotonation_enthalpy_kj_per_mol": 1437}
{"substituent": "carboxy", "molecule": "COC(=O)c1cccc(S(=O)(=O)NCC(=O)O)c1", "product": "COC(=O)c1cccc(S(=O)(=O)N[CH-]C(=O)O)c1", "deprotonation_enthalpy_kj_per_mol": 1447}
{"substituent": "cyano", "molecule": "COC(=O)c1cccc(S(=O)(=O)NCC#N)c1", "product": "COC(=O)c1cccc(S(=O)(=O)N[CH-]C#N)c1", "deprotonation_enthalpy_kj_per_mol": 1464}
{"substituent": "carbamoyl", "molecule": "COC(=O)c1cccc(S(=O)(=O)NCC(N)=O)c1", "product": "COC(=O)c1cccc(S(=O)(=O)N[CH-]C(N)=O)c1", "deprotonation_enthalpy_kj_per_mol": 1472}